Vibrations of CC(C)c1ccncc1, C8H11N, calculated (gas phase, harmonic)

Vibrational wavenumbers, cm⁻¹: 34, 125, 210, 232, 265, 304, 316, 384, 459, 561, 568, 678, 762, 764, 834, 884, 917, 934, 976, 980, 1003, 1009, 1074, 1091, 1111, 1140, 1180, 1240, 1247, 1270, 1341, 1352, 1392, 1403, 1422, 1449, 1493, 1498, 1510, 1514, 1534, 1609, 1648, 3035, 3036, 3040, 3109, 3114, 3119, 3121, 3167, 3169, 3187, 3191
Zero-point energy: 454.6 kJ/mol
Entropy at 298.15 K (vibrations below 60 cm^-1 counted as 60): 376.8 J/(mol K)
Rotational constants (GHz): 3.498, 1.087, 1.008